Conformers (computed, gas phase, atoms numbered as in the SMILES, hydrogens last, from a machine-learned potential, ±0.4 kJ/mol)

NCCC(=O)NCC=O:

conformer: shape, relative energy (kJ/mol)
1: H10-N1-C2-C3 74°; N1-C2-C3-C4 74°; C2-C3-C4-O5 127°; C3-C4-N6-C7 164°; C4-N6-C7-C8 -81°; hydrogen bond N6-H···N1 2.03 Å, 0.00
2: H10-N1-C2-C3 62°; N1-C2-C3-C4 66°; C2-C3-C4-O5 157°; C3-C4-N6-C7 -168°; C4-N6-C7-C8 82°; hydrogen bond N6-H···N1 2.01 Å, 2.18
3: H10-N1-C2-C3 -175°; N1-C2-C3-C4 69°; C2-C3-C4-O5 146°; C3-C4-N6-C7 -180°; C4-N6-C7-C8 74°; hydrogen bond N6-H···N1 2.03 Å, 4.16
4: H10-N1-C2-C3 -58°; N1-C2-C3-C4 -62°; C2-C3-C4-O5 -12°; C3-C4-N6-C7 175°; C4-N6-C7-C8 -169°, 4.93
5: H10-N1-C2-C3 -68°; N1-C2-C3-C4 -66°; C2-C3-C4-O5 60°; C3-C4-N6-C7 179°; C4-N6-C7-C8 180°; hydrogen bond N1-H···O5 2.26 Å, 6.70

NCCC(=O)NCF:

1: H9-N1-C2-C3 70°; N1-C2-C3-C4 72°; C2-C3-C4-O5 138°; C3-C4-N6-C7 174°; C4-N6-C7-F8 -90°; hydrogen bond N6-H···N1 2.03 Å, 0.00
2: H9-N1-C2-C3 -170°; N1-C2-C3-C4 -67°; C2-C3-C4-O5 -2°; C3-C4-N6-C7 13°; C4-N6-C7-F8 75°, 9.74
3: H9-N1-C2-C3 70°; N1-C2-C3-C4 178°; C2-C3-C4-O5 -3°; C3-C4-N6-C7 -13°; C4-N6-C7-F8 -76°, 17.33
4: H9-N1-C2-C3 -62°; N1-C2-C3-C4 -62°; C2-C3-C4-O5 90°; C3-C4-N6-C7 -14°; C4-N6-C7-F8 -76°, 19.37
5: H9-N1-C2-C3 69°; N1-C2-C3-C4 -179°; C2-C3-C4-O5 92°; C3-C4-N6-C7 14°; C4-N6-C7-F8 81°, 20.92

NCCC(=O)NCO:

1: H9-N1-C2-C3 -173°; N1-C2-C3-C4 71°; C2-C3-C4-O5 133°; C3-C4-N6-C7 175°; C4-N6-C7-O8 -62°; hydrogen bond N6-H···N1 2.06 Å; hydrogen bond O8-H···O5 2.25 Å, 0.00
2: H9-N1-C2-C3 -169°; N1-C2-C3-C4 -64°; C2-C3-C4-O5 -13°; C3-C4-N6-C7 174°; C4-N6-C7-O8 -64°, 5.50
3: H9-N1-C2-C3 168°; N1-C2-C3-C4 65°; C2-C3-C4-O5 12°; C3-C4-N6-C7 177°; C4-N6-C7-O8 -65°, 5.93
4: H9-N1-C2-C3 -70°; N1-C2-C3-C4 -177°; C2-C3-C4-O5 10°; C3-C4-N6-C7 -173°; C4-N6-C7-O8 63°, 13.53

NCCNC(=O)CBr:

1: H9-N1-C2-C3 -74°; N1-C2-C3-N4 -56°; C2-C3-N4-C5 -146°; C3-N4-C5-O6 0°; N4-C5-C7-Br8 0°, 0.00
2: H9-N1-C2-C3 -75°; N1-C2-C3-N4 59°; C2-C3-N4-C5 87°; C3-N4-C5-O6 2°; N4-C5-C7-Br8 9°, 3.29
3: H9-N1-C2-C3 64°; N1-C2-C3-N4 -59°; C2-C3-N4-C5 100°; C3-N4-C5-O6 0°; N4-C5-C7-Br8 4°, 4.45
4: H9-N1-C2-C3 -173°; N1-C2-C3-N4 -51°; C2-C3-N4-C5 91°; C3-N4-C5-O6 9°; N4-C5-C7-Br8 -4°, 5.59
5: H9-N1-C2-C3 62°; N1-C2-C3-N4 -178°; C2-C3-N4-C5 83°; C3-N4-C5-O6 3°; N4-C5-C7-Br8 5°, 7.03